Effects of one substituent (calculated, isolated molecules, 298.15 K, from a machine-learned potential, ±0.02 eV)

**Bond dissociation enthalpy**

substituent,molecule,product,bond dissociation enthalpy (eV)
cyano,N#Cc1cc(S)[nH]n1,N#Cc1[c]c(S)[nH]n1 + [H],5.315
cyclopropyl,Sc1cc(C2CC2)n[nH]1,Sc1[c]c(C2CC2)n[nH]1 + [H],5.247
dimethylamino,CN(C)c1cc(S)[nH]n1,CN(C)c1[c]c(S)[nH]n1 + [H],5.225
phenyl,Sc1cc(-c2ccccc2)n[nH]1,Sc1[c]c(-c2ccccc2)n[nH]1 + [H],5.227
methoxycarbonyl,COC(=O)c1cc(S)[nH]n1,COC(=O)c1[c]c(S)[nH]n1 + [H],5.290
acetamido,CC(=O)Nc1cc(S)[nH]n1,CC(=O)Nc1[c]c(S)[nH]n1 + [H],5.305
ethyl,CCc1cc(S)[nH]n1,CCc1[c]c(S)[nH]n1 + [H],5.233
methyl,Cc1cc(S)[nH]n1,Cc1[c]c(S)[nH]n1 + [H],5.236

substituent,molecule,product,bond dissociation enthalpy (eV)
phenyl,CS(=O)(=O)Oc1cccc(Cc2ccccc2)c1,CS(=O)(=O)Oc1cccc([CH]c2ccccc2)c1 + [H],3.712
dimethylamino,CN(C)Cc1cccc(OS(C)(=O)=O)c1,CN(C)[CH]c1cccc(OS(C)(=O)=O)c1 + [H],3.651
isopropyl,CC(C)Cc1cccc(OS(C)(=O)=O)c1,CC(C)[CH]c1cccc(OS(C)(=O)=O)c1 + [H],3.837
nitro,CS(=O)(=O)Oc1cccc(C[N+](=O)[O-])c1,CS(=O)(=O)Oc1cccc([CH][N+](=O)[O-])c1 + [H],3.874
H,Cc1cccc(OS(C)(=O)=O)c1,[CH2]c1cccc(OS(C)(=O)=O)c1 + [H],3.903
methoxycarbonyl,COC(=O)Cc1cccc(OS(C)(=O)=O)c1,COC(=O)[CH]c1cccc(OS(C)(=O)=O)c1 + [H],3.687
ethynyl,C#CCc1cccc(OS(C)(=O)=O)c1,C#C[CH]c1cccc(OS(C)(=O)=O)c1 + [H],3.458
methyl,CCc1cccc(OS(C)(=O)=O)c1,C[CH]c1cccc(OS(C)(=O)=O)c1 + [H],3.875

**Proton affinity**

substituent,molecule,product,proton affinity (eV)
phenyl,C=NC(=O)Cc1ccccc1,C=NC(=[OH+])Cc1ccccc1,8.896
methylthio,C=NC(=O)CSC,C=NC(=[OH+])CSC,8.796
carboxy,C=NC(=O)CC(=O)O,C=NC(=[OH+])CC(=O)O,8.908
methoxy,C=NC(=O)COC,C=NC(=[OH+])COC,8.940
4-(trifluoromethyl)phenyl,C=NC(=O)Cc1ccc(C(F)(F)F)cc1,C=NC(=[OH+])Cc1ccc(C(F)(F)F)cc1,8.690
isopropyl,C=NC(=O)CC(C)C,C=NC(=[OH+])CC(C)C,8.838
silyl,C=NC(=O)C[SiH3],C=NC(=[OH+])C[SiH3],8.806
acetoxy,C=NC(=O)COC(C)=O,C=NC(=[OH+])COC(C)=O,8.756